Geometry and vibrations (calculated, gas phase, Å, at the energy minimum)

CC(=O)[C@H]1O[C@@H]1O, C4H6O3

13
CC(=O)[C@H]1O[C@@H]1O C4H6O3
C 0.6846 0.4570 0.1602
C -0.0403 1.0413 -0.9768
H -1.2620 -2.1108 1.4398
O 0.1037 -0.1764 2.3328
H -1.0931 0.8393 -1.1220
H -0.0577 -2.2967 0.1340
H -1.4687 -1.3043 -0.1397
H 1.2276 2.3928 -1.4286
C 0.0094 -0.4355 1.1537
C -0.7529 -1.6136 0.6211
O 0.8266 -0.0404 -1.1944
H 1.5404 0.9976 0.5480
O 0.2824 2.2496 -1.5281

Vibrational wavenumbers, cm⁻¹: 79, 129, 168, 200, 282, 359, 476, 525, 539, 603, 808, 860, 904, 1014, 1028, 1088, 1109, 1163, 1262, 1284, 1309, 1381, 1403, 1465, 1475, 1495, 1773, 3053, 3123, 3154, 3174, 3181, 3825
Zero-point energy: 261.3 kJ/mol
Entropy at 298.15 K (vibrations below 60 cm^-1 counted as 60): 354.6 J/(mol K)
Rotational constants (GHz): 5.713, 1.720, 1.500

CC(=O)[C@H]1O[C@@H]1P(C)C, C6H11O2P

20
CC(=O)[C@H]1O[C@@H]1P(C)C C6H11O2P
P 1.5899 0.0776 1.0692
H -0.0661 -1.4465 2.0799
C -2.0089 0.3488 -2.3860
H 1.1077 -2.3045 1.0588
H 1.6463 1.1004 3.2655
C 0.3702 -0.0688 -1.5137
H 1.1457 2.2596 2.0347
O 0.3813 1.3016 -1.1276
H -2.2668 0.7754 -1.4183
H -0.8064 0.2976 0.3074
C 0.9830 -1.5025 1.7848
O -0.7707 -1.6555 -2.7985
H -0.0175 1.0652 2.6514
C 1.0258 1.2337 2.3798
H 1.5802 -1.7451 2.6631
H -1.7574 1.1854 -3.0384
C 0.2041 0.3212 -0.1014
H -2.8463 -0.2041 -2.7984
H 1.3227 -0.4800 -1.8276
C -0.8170 -0.5594 -2.2849

Vibrational wavenumbers, cm⁻¹: 36, 81, 86, 117, 137, 192, 196, 228, 245, 252, 308, 382, 492, 524, 570, 688, 729, 750, 801, 831, 876, 893, 911, 932, 970, 1008, 1037, 1102, 1128, 1238, 1277, 1292, 1319, 1334, 1400, 1420, 1466, 1468, 1469, 1478, 1479, 1482, 1771, 3025, 3028, 3053, 3071, 3114, 3115, 3124, 3130, 3130, 3157, 3171
Zero-point energy: 421.8 kJ/mol
Entropy at 298.15 K (vibrations below 60 cm^-1 counted as 60): 440.2 J/(mol K)
Rotational constants (GHz): 2.700, 0.741, 0.659

CC(=O)[C@H]1O[C@@H]1S(C)(=O)=O, C5H8O4S

18
CC(=O)[C@H]1O[C@@H]1S(C)(=O)=O C5H8O4S
S -0.7336 -0.2569 1.8793
C -0.2782 -0.1570 0.1579
H -2.0076 1.2097 3.1298
C 1.1392 -0.3248 -0.1829
O 0.4532 -0.1129 2.6637
O -1.5706 -1.4108 2.0037
C 1.5188 -0.9079 -1.5158
H -0.1498 -0.2018 -2.6755
H 1.8379 -0.4882 0.6276
C -1.7089 1.1963 2.0841
C 0.9344 -0.2787 -2.7476
H -1.0946 2.0606 1.8491
O 2.2837 -1.8432 -1.5390
H 1.3166 0.7367 -2.8478
H -2.5825 1.1331 1.4413
O 0.5030 0.9622 -0.1930
H -1.0725 -0.4453 -0.5219
H 1.2114 -0.8709 -3.6131

Vibrational wavenumbers, cm⁻¹: 45, 78, 94, 117, 151, 192, 212, 243, 292, 342, 398, 474, 503, 520, 538, 577, 746, 804, 808, 881, 927, 976, 980, 1012, 1042, 1102, 1137, 1185, 1232, 1274, 1288, 1352, 1394, 1403, 1434, 1460, 1464, 1468, 1481, 1781, 3054, 3062, 3124, 3152, 3169, 3174, 3179, 3185
Zero-point energy: 349.9 kJ/mol
Entropy at 298.15 K (vibrations below 60 cm^-1 counted as 60): 433.1 J/(mol K)
Rotational constants (GHz): 2.540, 0.661, 0.620

CC(=O)[C@H]1O[C@@H]1[N+](=O)[O-], C4H5NO4

14
CC(=O)[C@H]1O[C@@H]1[N+](=O)[O-] C4H5NO4
H 2.2770 1.4373 1.7796
C -1.2013 -0.8460 -0.1614
O 0.7712 -0.6148 1.9391
H 0.4101 0.1543 -1.2556
O -1.7630 -0.6521 -2.4072
C 0.1634 -0.3381 -0.3229
C 1.8386 1.2112 0.8137
H -1.7038 -0.9291 0.7909
H 2.6241 0.9968 0.0879
N -2.1628 -0.5637 -1.2626
O -3.2823 -0.2346 -0.9035
O -0.1823 -1.7192 -0.4681
H 1.2829 2.0727 0.4414
C 0.9283 0.0253 0.9287

Vibrational wavenumbers, cm⁻¹: 39, 65, 128, 145, 176, 254, 340, 367, 489, 576, 615, 703, 753, 850, 916, 934, 959, 993, 1050, 1126, 1150, 1207, 1246, 1318, 1396, 1399, 1461, 1474, 1483, 1631, 1791, 3043, 3111, 3168, 3173, 3218
Zero-point energy: 255.7 kJ/mol
Entropy at 298.15 K (vibrations below 60 cm^-1 counted as 60): 391.6 J/(mol K)
Rotational constants (GHz): 3.729, 0.913, 0.893

CC(=O)[C@H]1O[C@@H]1c1ccc(C#N)cc1, C11H9NO2

23
CC(=O)[C@H]1O[C@@H]1c1ccc(C#N)cc1 C11H9NO2
H 1.0449 -1.6429 0.9623
H 0.6238 3.5530 1.3207
H -2.1464 0.5200 -0.8931
C 1.5412 1.1642 0.1789
C -2.2025 -4.0543 -1.2175
C 0.1310 0.8542 0.4922
C -1.6647 -0.4202 -0.6605
H 2.1126 0.4196 -0.3634
O 1.1337 0.7984 1.4969
C 1.6780 3.5756 1.0462
C -0.4296 -2.8369 -0.0418
C 1.9758 2.5823 -0.0394
C -0.4762 -0.4301 0.0666
H -3.1535 -1.6077 -1.6570
C -1.6150 -2.8209 -0.7802
C -2.2345 -1.6095 -1.0900
H 1.9587 4.5676 0.7093
N -2.6773 -5.0495 -1.5718
H 0.0356 -3.7810 0.2010
C 0.1360 -1.6431 0.3776
H -0.5564 1.6883 0.5904
H 2.2384 3.3065 1.9411
O 2.5464 2.8664 -1.0685

Vibrational wavenumbers, cm⁻¹: 39, 48, 69, 97, 122, 139, 162, 197, 250, 307, 366, 408, 458, 491, 515, 530, 554, 564, 584, 651, 736, 738, 805, 842, 854, 865, 903, 908, 978, 996, 1012, 1039, 1040, 1111, 1126, 1131, 1195, 1215, 1222, 1260, 1278, 1309, 1329, 1354, 1403, 1428, 1462, 1471, 1482, 1551, 1616, 1663, 1774, 2282, 3053, 3122, 3132, 3157, 3172, 3185, 3199, 3212, 3214
Zero-point energy: 456.8 kJ/mol
Entropy at 298.15 K (vibrations below 60 cm^-1 counted as 60): 472.1 J/(mol K)
Rotational constants (GHz): 2.463, 0.274, 0.270